## Enthalpies of homolysis, calculated (isolated molecules, 298.15 K, machine-learned potential, ±2 kJ/mol)

### COc1cscc1SC

{"bond": "C-O", "radicals_formed": "[CH3] + CSc1cscc1[O]", "enthalpy_of_homolysis_kj_per_mol": 249}
{"bond": "C-S", "radicals_formed": "COc1cscc1[S] + [CH3]", "enthalpy_of_homolysis_kj_per_mol": 274}
{"bond": "C-S", "radicals_formed": "COc1[c]csc1 + C[S]", "enthalpy_of_homolysis_kj_per_mol": 377}
{"bond": "C-H", "radicals_formed": "[CH2]Sc1cscc1OC + [H]", "enthalpy_of_homolysis_kj_per_mol": 399}
{"bond": "C-H", "radicals_formed": "[CH2]Oc1cscc1SC + [H]", "enthalpy_of_homolysis_kj_per_mol": 411}
{"bond": "C-O", "radicals_formed": "C[O] + CSc1[c]csc1", "enthalpy_of_homolysis_kj_per_mol": 434}
{"bond": "C-H", "radicals_formed": "COc1[c]scc1SC + [H]", "enthalpy_of_homolysis_kj_per_mol": 493}
{"bond": "C-H", "radicals_formed": "COc1cs[c]c1SC + [H]", "enthalpy_of_homolysis_kj_per_mol": 495}

### CS(=O)(=O)c1ccsc1

{"bond": "C-S", "radicals_formed": "[CH3] + O=[S](=O)c1ccsc1", "enthalpy_of_homolysis_kj_per_mol": 302}
{"bond": "C-S", "radicals_formed": "C[S](=O)=O + [c]1ccsc1", "enthalpy_of_homolysis_kj_per_mol": 356}
{"bond": "C-H", "radicals_formed": "[CH2]S(=O)(=O)c1ccsc1 + [H]", "enthalpy_of_homolysis_kj_per_mol": 436}
{"bond": "C-H", "radicals_formed": "CS(=O)(=O)c1[c]csc1 + [H]", "enthalpy_of_homolysis_kj_per_mol": 490}
{"bond": "C-H", "radicals_formed": "CS(=O)(=O)c1c[c]sc1 + [H]", "enthalpy_of_homolysis_kj_per_mol": 494}
{"bond": "C-H", "radicals_formed": "CS(=O)(=O)c1[c]scc1 + [H]", "enthalpy_of_homolysis_kj_per_mol": 502}

### CSc1ccsc1

{"bond": "C-S", "radicals_formed": "[CH3] + [S]c1ccsc1", "enthalpy_of_homolysis_kj_per_mol": 272}
{"bond": "C-S", "radicals_formed": "C[S] + [c]1ccsc1", "enthalpy_of_homolysis_kj_per_mol": 369}
{"bond": "C-H", "radicals_formed": "[CH2]Sc1ccsc1 + [H]", "enthalpy_of_homolysis_kj_per_mol": 392}
{"bond": "C-H", "radicals_formed": "CSc1[c]csc1 + [H]", "enthalpy_of_homolysis_kj_per_mol": 485}
{"bond": "C-H", "radicals_formed": "CSc1c[c]sc1 + [H]", "enthalpy_of_homolysis_kj_per_mol": 490}
{"bond": "C-H", "radicals_formed": "CSc1[c]scc1 + [H]", "enthalpy_of_homolysis_kj_per_mol": 492}

### CSc1cscc1C

{"bond": "C-S", "radicals_formed": "[CH3] + Cc1cscc1[S]", "enthalpy_of_homolysis_kj_per_mol": 269}
{"bond": "C-S", "radicals_formed": "C[S] + Cc1[c]csc1", "enthalpy_of_homolysis_kj_per_mol": 372}
{"bond": "C-H", "radicals_formed": "[CH2]c1cscc1SC + [H]", "enthalpy_of_homolysis_kj_per_mol": 376}
{"bond": "C-H", "radicals_formed": "[CH2]Sc1cscc1C + [H]", "enthalpy_of_homolysis_kj_per_mol": 394}
{"bond": "C-C", "radicals_formed": "CSc1[c]csc1 + [CH3]", "enthalpy_of_homolysis_kj_per_mol": 449}
{"bond": "C-H", "radicals_formed": "CSc1cs[c]c1C + [H]", "enthalpy_of_homolysis_kj_per_mol": 490}
{"bond": "C-H", "radicals_formed": "CSc1[c]scc1C + [H]", "enthalpy_of_homolysis_kj_per_mol": 495}

### CSc1cscc1CN

{"bond": "C-S", "radicals_formed": "[CH3] + NCc1cscc1[S]", "enthalpy_of_homolysis_kj_per_mol": 270}
{"bond": "C-N", "radicals_formed": "[CH2]c1cscc1SC + [NH2]", "enthalpy_of_homolysis_kj_per_mol": 310}
{"bond": "C-H", "radicals_formed": "CSc1cscc1[CH]N + [H]", "enthalpy_of_homolysis_kj_per_mol": 339}
{"bond": "C-S", "radicals_formed": "C[S] + NCc1[c]csc1", "enthalpy_of_homolysis_kj_per_mol": 374}
{"bond": "C-H", "radicals_formed": "[CH2]Sc1cscc1CN + [H]", "enthalpy_of_homolysis_kj_per_mol": 394}
{"bond": "C-C", "radicals_formed": "CSc1[c]csc1 + [CH2]N", "enthalpy_of_homolysis_kj_per_mol": 418}
{"bond": "N-H", "radicals_formed": "CSc1cscc1C[NH] + [H]", "enthalpy_of_homolysis_kj_per_mol": 420}
{"bond": "C-H", "radicals_formed": "CSc1cs[c]c1CN + [H]", "enthalpy_of_homolysis_kj_per_mol": 490}
{"bond": "C-H", "radicals_formed": "CSc1[c]scc1CN + [H]", "enthalpy_of_homolysis_kj_per_mol": 495}

### CSc1cscc1CO

{"bond": "C-S", "radicals_formed": "[CH3] + OCc1cscc1[S]", "enthalpy_of_homolysis_kj_per_mol": 270}
{"bond": "C-O", "radicals_formed": "[CH2]c1cscc1SC + [OH]", "enthalpy_of_homolysis_kj_per_mol": 344}
{"bond": "C-H", "radicals_formed": "CSc1cscc1[CH]O + [H]", "enthalpy_of_homolysis_kj_per_mol": 347}
{"bond": "C-S", "radicals_formed": "C[S] + OCc1[c]csc1", "enthalpy_of_homolysis_kj_per_mol": 378}
{"bond": "C-H", "radicals_formed": "[CH2]Sc1cscc1CO + [H]", "enthalpy_of_homolysis_kj_per_mol": 396}
{"bond": "C-C", "radicals_formed": "CSc1[c]csc1 + [CH2]O", "enthalpy_of_homolysis_kj_per_mol": 434}
{"bond": "O-H", "radicals_formed": "CSc1cscc1C[O] + [H]", "enthalpy_of_homolysis_kj_per_mol": 443}
{"bond": "C-H", "radicals_formed": "CSc1cs[c]c1CO + [H]", "enthalpy_of_homolysis_kj_per_mol": 490}
{"bond": "C-H", "radicals_formed": "CSc1[c]scc1CO + [H]", "enthalpy_of_homolysis_kj_per_mol": 494}

### CSc1cscc1Cl

{"bond": "C-S", "radicals_formed": "[CH3] + [S]c1cscc1Cl", "enthalpy_of_homolysis_kj_per_mol": 278}
{"bond": "C-S", "radicals_formed": "C[S] + Clc1[c]csc1", "enthalpy_of_homolysis_kj_per_mol": 377}
{"bond": "C-H", "radicals_formed": "[CH2]Sc1cscc1Cl + [H]", "enthalpy_of_homolysis_kj_per_mol": 399}
{"bond": "C-Cl", "radicals_formed": "CSc1[c]csc1 + [Cl]", "enthalpy_of_homolysis_kj_per_mol": 412}
{"bond": "C-H", "radicals_formed": "CSc1[c]scc1Cl + [H]", "enthalpy_of_homolysis_kj_per_mol": 496}
{"bond": "C-H", "radicals_formed": "CSc1cs[c]c1Cl + [H]", "enthalpy_of_homolysis_kj_per_mol": 497}

### CSc1cscc1F

{"bond": "C-S", "radicals_formed": "[CH3] + Fc1cscc1[S]", "enthalpy_of_homolysis_kj_per_mol": 277}
{"bond": "C-S", "radicals_formed": "C[S] + Fc1[c]csc1", "enthalpy_of_homolysis_kj_per_mol": 376}
{"bond": "C-H", "radicals_formed": "[CH2]Sc1cscc1F + [H]", "enthalpy_of_homolysis_kj_per_mol": 399}
{"bond": "C-H", "radicals_formed": "CSc1[c]scc1F + [H]", "enthalpy_of_homolysis_kj_per_mol": 497}
{"bond": "C-H", "radicals_formed": "CSc1cs[c]c1F + [H]", "enthalpy_of_homolysis_kj_per_mol": 500}
{"bond": "C-F", "radicals_formed": "CSc1[c]csc1 + [F]", "enthalpy_of_homolysis_kj_per_mol": 526}